# Computed enthalpies of isomers (isolated molecules, 298.15 K)

## C9H16O3Si (±0.2 kcal/mol)

isomer                                  relative enthalpy (kcal/mol)
C[Si](C)(C)[C@@H]1CC[C@H](C(=O)O)C1=O   0.0
C[Si](C)(C)[C@@H]1CC[C@@H](C(=O)O)C1=O  0.7

## C9H12O3 (±0.5 kcal/mol)

isomer                    relative enthalpy (kcal/mol)
COC(O)(O)Cc1ccccc1        0.0
CC(O)(O)COc1ccccc1        4.2
COc1ccc(C(C)(O)O)cc1      5.6
COc1ccc(CC(O)O)cc1        8.5
OCC[C@@H](O)Oc1ccccc1     8.6
COCC(O)(O)c1ccccc1        10.1
CC(=O)C[C@@H](O)Cc1ccco1  15.0
CC(=O)CC[C@@H](O)c1ccco1  18.2